**Computed conformers (isolated molecules, atoms numbered as in the SMILES, hydrogens last, ±0.1 kcal/mol)**

Sc1nc(Cc2ccccc2)co1

| conformer | shape | relative energy (kcal/mol) |
| --- | --- | --- |
| 1 | H14-S1-C2-N3 0°; N3-C4-C5-C6 -71°; C4-C5-C6-C7 68° | 0.00 |
| 2 | H14-S1-C2-N3 1°; N3-C4-C5-C6 -74°; C4-C5-C6-C7 -118° | 0.04 |
| 3 | H14-S1-C2-N3 180°; N3-C4-C5-C6 -73°; C4-C5-C6-C7 -119° | 0.39 |

c1ccc(-c2nc(C3CC3)co2)cc1

| conformer | shape | relative energy (kcal/mol) |
| --- | --- | --- |
| 1 | C3-C4-C5-N6 180°; N6-C7-C8-C9 34° | 0.00 |
| 2 | C3-C4-C5-N6 179°; N6-C7-C8-C9 -93° | 1.64 |

c1ccc(Cc2nc(-c3ccccc3)co2)cc1

| conformer | shape | relative energy (kcal/mol) |
| --- | --- | --- |
| 1 | C3-C4-C5-C6 -54°; C4-C5-C6-N7 96°; N7-C8-C9-C10 -179° | 0.00 |
| 2 | C3-C4-C5-C6 -119°; C4-C5-C6-N7 -102°; N7-C8-C9-C10 -12° | 0.01 |
| 3 | C3-C4-C5-C6 -114°; C4-C5-C6-N7 -111°; N7-C8-C9-C10 171° | 0.06 |
| 4 | C3-C4-C5-C6 77°; C4-C5-C6-N7 -102°; N7-C8-C9-C10 -10° | 0.11 |
| 5 | C3-C4-C5-C6 107°; C4-C5-C6-N7 -101°; N7-C8-C9-C10 4° | 0.39 |

c1ccc(Cc2nc(C3CC3)co2)cc1

| conformer | shape | relative energy (kcal/mol) |
| --- | --- | --- |
| 1 | C3-C4-C5-C6 63°; C4-C5-C6-N7 -99°; N7-C8-C9-C10 -34° | 0.00 |
| 2 | C3-C4-C5-C6 -70°; C4-C5-C6-N7 97°; N7-C8-C9-C10 -35° | 0.04 |
| 3 | C3-C4-C5-C6 -96°; C4-C5-C6-N7 -105°; N7-C8-C9-C10 33° | 0.12 |
| 4 | C3-C4-C5-C6 94°; C4-C5-C6-N7 -111°; N7-C8-C9-C10 -36° | 0.23 |
| 5 | C3-C4-C5-C6 100°; C4-C5-C6-N7 -106°; N7-C8-C9-C10 -33° | 0.27 |

c1ccc(Cc2ncco2)cc1

| conformer | shape | relative energy (kcal/mol) |
| --- | --- | --- |
| 1 | C3-C4-C5-C6 -59°; C4-C5-C6-N7 100° | 0.00 |
| 2 | C3-C4-C5-C6 -106°; C4-C5-C6-N7 -106° | 0.05 |

Brc1csc(Cc2ccccc2)n1

| conformer | shape | relative energy (kcal/mol) |
| --- | --- | --- |
| 1 | S4-C5-C6-C7 -85°; C5-C6-C7-C8 114° | 0.00 |
| 2 | S4-C5-C6-C7 -90°; C5-C6-C7-C8 119° | 0.01 |
| 3 | S4-C5-C6-C7 54°; C5-C6-C7-C8 71° | 0.07 |